Calculated electron affinities of radicals (isolated molecules, 298.15 K, ±0.6 kcal/mol)

radical                          anion                             electron affinity (kcal/mol)
CSC1CCC([O])C1                   CSC1CCC([O-])C1                   52.3
[CH2]S(=O)(=O)C(N)C(=O)OCC(N)=O  [CH2-]S(=O)(=O)C(N)C(=O)OCC(N)=O  70.2
CS(=O)(=O)[C](N)C(=O)OCC(N)=O    CS(=O)(=O)[C-](N)C(=O)OCC(N)=O    61.8
CS(=O)(=O)C(N)C(=O)O[CH]C(N)=O   CS(=O)(=O)C(N)C(=O)O[CH-]C(N)=O   51.0
CS(=O)(=O)C(N)C(=O)OCC([NH])=O   CS(=O)(=O)C(N)C(=O)OCC([NH-])=O   86.0
C=C(C)C([NH])(C#N)CC             C=C(C)C([NH-])(C#N)CC             42.4
COC1CCC([NH])C1                  COC1CCC([NH-])C1                  22.4